Bond strengths, calculated (gas phase, 298.15 K, from a machine-learned potential, ±2 kJ/mol)

CC(=O)Nc1oc(S(C)(=O)=O)cc1F

bond	radicals formed	bond dissociation enthalpy (kJ/mol)
C-C	methyl radical, [CH3] + CS(=O)(=O)c1cc(F)c(N[C]=O)o1	380
C-N	acetyl radical, C[C]=O + CS(=O)(=O)c1cc(F)c([NH])o1	295
C-N	CC([NH])=O + CS(=O)(=O)c1cc(F)[c]o1	495
C-S	CC(=O)Nc1o[c]cc1F + C[S](=O)=O	354
C-S	CC(=O)Nc1oc([S](=O)=O)cc1F + methyl radical, [CH3]	310
C-F	CC(=O)Nc1[c]cc(S(C)(=O)=O)o1 + fluorine atom, [F]	526
C-H	[CH2]C(=O)Nc1oc(S(C)(=O)=O)cc1F + hydrogen atom, [H]	413
N-H	CC(=O)[N]c1oc(S(C)(=O)=O)cc1F + hydrogen atom, [H]	360
C-H	[CH2]S(=O)(=O)c1cc(F)c(NC(C)=O)o1 + hydrogen atom, [H]	436
C-H	CC(=O)Nc1oc(S(C)(=O)=O)[c]c1F + hydrogen atom, [H]	515

CC(=O)Nc1occc1-c1ccccc1

bond	radicals formed	bond dissociation enthalpy (kJ/mol)
C-C	methyl radical, [CH3] + O=[C]Nc1occc1-c1ccccc1	381
C-N	acetyl radical, C[C]=O + [NH]c1occc1-c1ccccc1	284
C-N	CC([NH])=O + [c]1occc1-c1ccccc1	491
C-C	CC(=O)Nc1[c]cco1 + phenyl radical, [c]1ccccc1	530
C-H	[CH2]C(=O)Nc1occc1-c1ccccc1 + hydrogen atom, [H]	414
N-H	CC(=O)[N]c1occc1-c1ccccc1 + hydrogen atom, [H]	349
C-H	CC(=O)Nc1o[c]cc1-c1ccccc1 + hydrogen atom, [H]	499
C-H	CC(=O)Nc1oc[c]c1-c1ccccc1 + hydrogen atom, [H]	500
C-H	CC(=O)Nc1occc1-c1[c]cccc1 + hydrogen atom, [H]	471
C-H	CC(=O)Nc1occc1-c1c[c]ccc1 + hydrogen atom, [H]	472
C-H	CC(=O)Nc1occc1-c1cc[c]cc1 + hydrogen atom, [H]	473

CC(=O)Oc1cc(C(=O)O)oc1C=O

bond	radicals formed	bond dissociation enthalpy (kJ/mol)
C-C	methyl radical, [CH3] + O=[C]Oc1cc(C(=O)O)oc1C=O	403
C-O	acetyl radical, C[C]=O + [O]c1cc(C(=O)O)oc1C=O	313
C-O	CC([O])=O + O=Cc1[c]cc(C(=O)O)o1	440
C-C	CC(=O)Oc1c[c]oc1C=O + O=[C]O	465
C-O	CC(=O)Oc1cc([C]=O)oc1C=O + hydroxyl radical, [OH]	458
C-C	CC(=O)Oc1[c]oc(C(=O)O)c1 + formyl radical, [CH]=O	441
C-H	[CH2]C(=O)Oc1cc(C(=O)O)oc1C=O + hydrogen atom, [H]	414
C-H	CC(=O)Oc1[c]c(C(=O)O)oc1C=O + hydrogen atom, [H]	510
O-H	CC(=O)Oc1cc(C([O])=O)oc1C=O + hydrogen atom, [H]	466
C-H	CC(=O)Oc1cc(C(=O)O)oc1[C]=O + hydrogen atom, [H]	386

CC(=O)Oc1cc(C(F)(F)F)oc1C(C)=O

bond	radicals formed	bond dissociation enthalpy (kJ/mol)
C-C	methyl radical, [CH3] + CC(=O)c1oc(C(F)(F)F)cc1O[C]=O	403
C-O	acetyl radical, C[C]=O + CC(=O)c1oc(C(F)(F)F)cc1[O]	311
C-O	CC([O])=O + CC(=O)c1[c]cc(C(F)(F)F)o1	441
C-C	CC(=O)Oc1c[c]oc1C(C)=O + F[C](F)F	476
C-F	CC(=O)Oc1cc([C](F)F)oc1C(C)=O + fluorine atom, [F]	484
C-C	CC(=O)Oc1[c]oc(C(F)(F)F)c1 + acetyl radical, C[C]=O	447
C-C	CC(=O)Oc1cc(C(F)(F)F)oc1[C]=O + methyl radical, [CH3]	369
C-H	[CH2]C(=O)Oc1cc(C(F)(F)F)oc1C(C)=O + hydrogen atom, [H]	415
C-H	CC(=O)Oc1[c]c(C(F)(F)F)oc1C(C)=O + hydrogen atom, [H]	512
C-H	[CH2]C(=O)c1oc(C(F)(F)F)cc1OC(C)=O + hydrogen atom, [H]	403